## Reaction energies, computed (gas phase, 298.15 K, from a machine-learned potential, ±0.6 kcal/mol)

reaction	heat of reaction (kcal/mol)	ΔG (kcal/mol)
CN(C)C1CCC(S)C1 + chlorine, ClCl → CN(C)C1CC(S)C(Cl)C1 + hydrogen chloride, Cl	-31.4	-30.5
CN(C)C1CCC(S)C1 + chlorine, ClCl → CN(C)C1(Cl)CCC(S)C1 + hydrogen chloride, Cl	-37.8	-36.7
COc1cnco1 + chlorine, ClCl → COc1cnc(Cl)o1 + hydrogen chloride, Cl	-25.5	-25.1
COc1cnco1 + nitric acid, O[N+](=O)[O-] → COc1ocnc1[N+](=O)[O-] + water, O	-23.5	-22.5
C=CC(CC#N)OC=N + chlorine, ClCl → C=CC(OC=N)C(Cl)C#N + hydrogen chloride, Cl	-23.1	-22.5
C=CC(CC#N)OC=N + hydrogen chloride, Cl → N#CCC(CCCl)OC=N	-16.2	-5.4
C=CCSCN + chlorine, ClCl → C=CCSC(N)Cl + hydrogen chloride, Cl	-31.9	-31.0
C=CCSCN + hydrogen chloride, Cl → CC(Cl)CSCN	-15.9	-4.6